Bond strengths, calculated (gas phase, 298.15 K, ±0.02 eV):

**CC(=O)CNS(=O)(=O)CS(C)(=O)=O**

bond: radicals formed | bond dissociation enthalpy (eV)
N-H: CC(=O)C[N]S(=O)(=O)CS(C)(=O)=O + [H] (hydrogen atom) | 4.675
C-H: [CH2]S(=O)(=O)CS(=O)(=O)NCC(C)=O + [H] (hydrogen atom) | 4.563
C-H: CC(=O)CNS(=O)(=O)[CH]S(C)(=O)=O + [H] (hydrogen atom) | 4.337
C-H: [CH2]C(=O)CNS(=O)(=O)CS(C)(=O)=O + [H] (hydrogen atom) | 4.204
C-N: [CH2]C(C)=O + CS(=O)(=O)CS([NH])(=O)=O | 3.758
C-C: [CH3] (methyl radical) + CS(=O)(=O)CS(=O)(=O)NC[C]=O | 3.719
C-H: CC(=O)[CH]NS(=O)(=O)CS(C)(=O)=O + [H] (hydrogen atom) | 3.660
N-S: CC(=O)C[NH] + CS(=O)(=O)C[S](=O)=O | 3.417
C-C: C[C]=O (acetyl radical) + [CH2]NS(=O)(=O)CS(C)(=O)=O | 3.407
C-S: CC(=O)CNS(=O)(=O)C[S](=O)=O + [CH3] (methyl radical) | 3.248
C-S: CC(=O)CN[S](=O)=O + [CH2]S(C)(=O)=O | 3.225
C-S: [CH2]S(=O)(=O)NCC(C)=O + C[S](=O)=O | 3.084

**CC(=O)CNS(C)(=O)=O**

C-H: [CH2]S(=O)(=O)NCC(C)=O + [H] (hydrogen atom) | 4.495
N-H: CC(=O)C[N]S(C)(=O)=O + [H] (hydrogen atom) | 4.485
C-H: [CH2]C(=O)CNS(C)(=O)=O + [H] (hydrogen atom) | 4.187
C-C: [CH3] (methyl radical) + CS(=O)(=O)NC[C]=O | 3.755
C-N: [CH2]C(C)=O + CS([NH])(=O)=O | 3.594
C-H: CC(=O)[CH]NS(C)(=O)=O + [H] (hydrogen atom) | 3.571
C-C: C[C]=O (acetyl radical) + [CH2]NS(C)(=O)=O | 3.440
N-S: CC(=O)C[NH] + C[S](=O)=O | 3.252
C-S: CC(=O)CN[S](=O)=O + [CH3] (methyl radical) | 3.233